# Calculated enthalpies of homolysis (isolated molecules, 298.15 K, ±0.02 eV)

## C=Cc1nc(Cc2ccccc2)c[nH]1

bond: radicals formed; enthalpy of homolysis (eV)
C-C: [CH]=C (vinyl radical) + [c]1nc(Cc2ccccc2)c[nH]1; 5.295
C-H: C=Cc1nc(Cc2ccccc2)[c][nH]1 + [H] (hydrogen atom); 5.236
C-H: C=Cc1nc(Cc2cc[c]cc2)c[nH]1 + [H] (hydrogen atom); 4.892
C-H: C=Cc1nc(Cc2[c]cccc2)c[nH]1 + [H] (hydrogen atom); 4.890
C-H: C=Cc1nc(Cc2c[c]ccc2)c[nH]1 + [H] (hydrogen atom); 4.877
C-H: [CH]=Cc1nc(Cc2ccccc2)c[nH]1 + [H] (hydrogen atom); 4.825
C-H: C=[C]c1nc(Cc2ccccc2)c[nH]1 + [H] (hydrogen atom); 4.607
C-C: C=Cc1n[c]c[nH]1 + [CH2]c1ccccc1 (benzyl radical); 4.222
C-C: [CH2]c1c[nH]c(C=C)n1 + [c]1ccccc1 (phenyl radical); 3.997
N-H: C=CC1=NC(Cc2ccccc2)=C[N]1 + [H] (hydrogen atom); 3.793
C-H: C=Cc1nc([CH]c2ccccc2)c[nH]1 + [H] (hydrogen atom); 3.521

## C=Cc1nc(N(C)C)c[nH]1

C-C: [CH]=C (vinyl radical) + CN(C)c1c[nH][c]n1; 5.320
C-H: [CH]=Cc1nc(N(C)C)c[nH]1 + [H] (hydrogen atom); 4.804
C-H: C=Cc1nc(N(C)C)[c][nH]1 + [H] (hydrogen atom); 4.652
C-H: C=[C]c1nc(N(C)C)c[nH]1 + [H] (hydrogen atom); 4.570
C-N: C=Cc1n[c]c[nH]1 + C[N]C; 4.408
C-H: [CH2]N(C)c1c[nH]c(C=C)n1 + [H] (hydrogen atom); 3.966
N-H: C=CC1=NC(N(C)C)=C[N]1 + [H] (hydrogen atom); 3.314
C-N: C=Cc1nc([N]C)c[nH]1 + [CH3] (methyl radical); 2.952

## C=Cc1nc(N)c[nH]1

C-C: [CH]=C (vinyl radical) + Nc1c[nH][c]n1; 5.338
C-H: [CH]=Cc1nc(N)c[nH]1 + [H] (hydrogen atom); 4.805
C-H: C=Cc1nc(N)[c][nH]1 + [H] (hydrogen atom); 4.761
C-N: C=Cc1n[c]c[nH]1 + [NH2] (amino radical); 4.704
C-H: C=[C]c1nc(N)c[nH]1 + [H] (hydrogen atom); 4.561
N-H: C=Cc1nc([NH])c[nH]1 + [H] (hydrogen atom); 3.750
N-H: C=CC1=NC(N)=C[N]1 + [H] (hydrogen atom); 3.383

## C=Cc1nc(NC(C)=O)c[nH]1

C-C: [CH]=C (vinyl radical) + CC(=O)Nc1c[nH][c]n1; 5.352
C-N: C=Cc1n[c]c[nH]1 + CC([NH])=O; 5.137
C-H: C=Cc1nc(NC(C)=O)[c][nH]1 + [H] (hydrogen atom); 5.108
C-H: [CH]=Cc1nc(NC(C)=O)c[nH]1 + [H] (hydrogen atom); 4.805
C-H: C=[C]c1nc(NC(C)=O)c[nH]1 + [H] (hydrogen atom); 4.593
C-H: [CH2]C(=O)Nc1c[nH]c(C=C)n1 + [H] (hydrogen atom); 4.235
N-H: C=Cc1nc([N]C(C)=O)c[nH]1 + [H] (hydrogen atom); 4.166
C-C: C=Cc1nc(N[C]=O)c[nH]1 + [CH3] (methyl radical); 3.876
N-H: C=CC1=NC(NC(C)=O)=C[N]1 + [H] (hydrogen atom); 3.646
C-N: C=Cc1nc([NH])c[nH]1 + C[C]=O (acetyl radical); 3.596

## C=Cc1nc(OC(C)=O)c[nH]1

C-C: [CH]=C (vinyl radical) + CC(=O)Oc1c[nH][c]n1; 5.348
C-H: C=Cc1nc(OC(C)=O)[c][nH]1 + [H] (hydrogen atom); 5.270
C-H: [CH]=Cc1nc(OC(C)=O)c[nH]1 + [H] (hydrogen atom); 4.803
C-H: C=[C]c1nc(OC(C)=O)c[nH]1 + [H] (hydrogen atom); 4.614
C-O: C=Cc1n[c]c[nH]1 + CC([O])=O; 4.581
C-H: [CH2]C(=O)Oc1c[nH]c(C=C)n1 + [H] (hydrogen atom); 4.250
C-C: C=Cc1nc(O[C]=O)c[nH]1 + [CH3] (methyl radical); 4.111
N-H: C=CC1=NC(OC(C)=O)=C[N]1 + [H] (hydrogen atom); 3.742
C-O: C=Cc1nc([O])c[nH]1 + C[C]=O (acetyl radical); 3.067

## C=Cc1nc(S(C)(=O)=O)c[nH]1

C-C: [CH]=C (vinyl radical) + CS(=O)(=O)c1c[nH][c]n1; 5.353
C-H: C=Cc1nc(S(C)(=O)=O)[c][nH]1 + [H] (hydrogen atom); 5.319
C-H: [CH]=Cc1nc(S(C)(=O)=O)c[nH]1 + [H] (hydrogen atom); 4.803
C-H: C=[C]c1nc(S(C)(=O)=O)c[nH]1 + [H] (hydrogen atom); 4.651
C-H: [CH2]S(=O)(=O)c1c[nH]c(C=C)n1 + [H] (hydrogen atom); 4.542
N-H: C=CC1=NC(S(C)(=O)=O)=C[N]1 + [H] (hydrogen atom); 4.003
C-S: C=Cc1n[c]c[nH]1 + C[S](=O)=O; 3.786
C-S: C=Cc1nc([S](=O)=O)c[nH]1 + [CH3] (methyl radical); 3.186